Effects of one substituent, computed (gas phase, 298.15 K, from a machine-learned potential, ±0.02 eV)

Bond dissociation enthalpy

substituent  molecule           product                      bond dissociation enthalpy (eV)
tert-butyl   CC(C)(C)CNCCN      [CH2]C(C)(C)C + [NH]CCN      3.583
amino        NCCNCN             [NH]CCN + [CH2]N             3.367
phenyl       NCCNCc1ccccc1      [NH]CCN + [CH2]c1ccccc1      3.063
fluoro       NCCNCF             [NH]CCN + [CH2]F             4.001
chloro       NCCNCCl            [NH]CCN + [CH2]Cl            3.703
ethyl        CCCNCCN            [CH2]CC + [NH]CCN            3.551
isopropyl    CC(C)CNCCN         [CH2]C(C)C + [NH]CCN         3.581
acetyl       CC(=O)CNCCN        [CH2]C(C)=O + [NH]CCN        3.336
formyl       NCCNCC=O           [NH]CCN + [CH2]C=O           3.263
nitro        NCCNC[N+](=O)[O-]  [NH]CCN + [CH2][N+](=O)[O-]  3.787
cyano        N#CCNCCN           [CH2]C#N + [NH]CCN           3.233
ethynyl      C#CCNCCN           C#C[CH2] + [NH]CCN           3.072

Deprotonation enthalpy

substituent      molecule                  product                      deprotonation enthalpy (eV)
methoxycarbonyl  COC(=O)C1CCN(OC)CC1       COC(=O)[C-]1CCN(OC)CC1       15.947
carboxy          CON1CCC(C(=O)O)CC1        CON1CC[C-](C(=O)O)CC1        15.791
acetyl           CON1CCC(C(C)=O)CC1        CON1CC[C-](C(C)=O)CC1        15.793
methylsulfonyl   CON1CCC(S(C)(=O)=O)CC1    CON1CC[C-](S(C)(=O)=O)CC1    15.849
nitro            CON1CCC([N+](=O)[O-])CC1  CON1CC[C-]([N+](=O)[O-])CC1  15.321
carbamoyl        CON1CCC(C(N)=O)CC1        CON1CC[C-](C(N)=O)CC1        16.101
cyano            CON1CCC(C#N)CC1           CON1CC[C-](C#N)CC1           16.095
formyl           CON1CCC(C=O)CC1           CON1CC[C-](C=O)CC1           15.596

Hydrolysis of the C(=O)-O bond with O

substituent    molecule                        product                             reaction enthalpy (eV)
cyclopropyl    O=C(OCC1CC1)c1cccc(S)c1         O=C(O)c1cccc(S)c1 + OCC1CC1         0.190
hydroxymethyl  O=C(OCCO)c1cccc(S)c1            O=C(O)c1cccc(S)c1 + OCCO            0.162
hydroxy        O=C(OCO)c1cccc(S)c1             O=C(O)c1cccc(S)c1 + OCO             0.155
ethynyl        C#CCOC(=O)c1cccc(S)c1           C#CCO + O=C(O)c1cccc(S)c1           0.143
tert-butyl     CC(C)(C)COC(=O)c1cccc(S)c1      CC(C)(C)CO + O=C(O)c1cccc(S)c1      0.230
formyl         O=CCOC(=O)c1cccc(S)c1           O=C(O)c1cccc(S)c1 + O=CCO           0.026
methyl         CCOC(=O)c1cccc(S)c1             CCO + O=C(O)c1cccc(S)c1             0.217
nitro          O=C(OC[N+](=O)[O-])c1cccc(S)c1  O=C(O)c1cccc(S)c1 + O=[N+]([O-])CO  -0.007
mercapto       O=C(OCS)c1cccc(S)c1             O=C(O)c1cccc(S)c1 + OCS             0.143
isopropyl      CC(C)COC(=O)c1cccc(S)c1         CC(C)CO + O=C(O)c1cccc(S)c1         0.224
chloro         O=C(OCCl)c1cccc(S)c1            O=C(O)c1cccc(S)c1 + OCCl            -0.029
aminomethyl    NCCOC(=O)c1cccc(S)c1            NCCO + O=C(O)c1cccc(S)c1            0.124